Molecules relaxed and distorted: calculated positions (Å); atoms in the order of the SMILES, hydrogens last

N#C[C@@H](N)CO

2.19 eV higher:
atom  x (Å)  y (Å)  z (Å)
N1    -1.38  1.69   1.88
C2    -0.65  0.95   1.21
C3    0.23   -0.06  0.49
N4    -0.50  -1.25  0.07
C5    0.49   0.67   -0.85
O6    1.33   -0.22  -1.55
H7    1.02   -0.26  1.06
H8    -1.42  -1.13  -0.21
H9    -0.73  -1.89  1.16
H10   -0.32  1.04   -1.28
H11   1.16   1.53   -0.56
H12   0.97   -1.09  -1.52

Relaxed:
atom  x (Å)  y (Å)  z (Å)
N1    -1.34  1.67   1.91
C2    -0.68  0.93   1.31
C3    0.12   -0.01  0.50
N4    -0.57  -1.25  0.19
C5    0.54   0.65   -0.81
O6    1.37   -0.22  -1.53
H7    1.02   -0.25  1.06
H8    -1.51  -1.06  -0.14
H9    -0.66  -1.84  1.01
H10   -0.36  0.91   -1.38
H11   1.10   1.56   -0.62
H12   0.94   -1.08  -1.51

N#CC/C(=C/c1ccco1)C1CC1

1.39 eV higher:
atom  x (Å)  y (Å)  z (Å)
N1    -1.76  -3.95  0.34
C2    -0.81  -3.40  0.54
C3    0.46   -2.56  0.65
C4    0.21   -1.09  0.38
C5    -1.00  -0.63  0.01
C6    -1.40  0.81   -0.26
C7    -0.79  1.98   0.19
C8    -1.76  2.99   -0.27
C9    -2.81  2.31   -0.91
O10   -2.58  1.05   -0.82
C11   1.41   -0.19  0.60
C12   1.91   0.69   -0.46
C13   2.74   -0.61  -0.13
H14   1.14   -2.87  -0.01
H15   0.76   -2.69  1.70
H16   -1.82  -1.24  -0.16
H17   0.08   2.18   0.79
H18   -1.70  4.07   -0.20
H19   -3.66  2.67   -1.46
H20   1.63   0.08   1.63
H21   2.36   1.66   -0.13
H22   1.38   0.66   -1.43
H23   2.64   -1.35  -0.92
H24   3.58   -0.54  0.36

Relaxed:
atom  x (Å)  y (Å)  z (Å)
N1    -1.77  -3.99  0.35
C2    -0.81  -3.35  0.50
C3    0.38   -2.54  0.67
C4    0.19   -1.07  0.38
C5    -1.01  -0.58  0.01
C6    -1.37  0.81   -0.19
C7    -0.85  2.02   0.16
C8    -1.76  3.01   -0.32
C9    -2.77  2.33   -0.92
O10   -2.55  0.99   -0.85
C11   1.41   -0.25  0.60
C12   1.93   0.68   -0.46
C13   2.67   -0.59  -0.16
H14   1.17   -2.94  0.03
H15   0.73   -2.66  1.70
H16   -1.83  -1.27  -0.15
H17   0.06   2.19   0.71
H18   -1.68  4.08   -0.22
H19   -3.67  2.63   -1.42
H20   1.56   0.07   1.63
H21   2.36   1.61   -0.15
H22   1.37   0.72   -1.38
H23   2.61   -1.38  -0.89
H24   3.61   -0.52  0.37

C=C/C=C(\SC)C(=O)CC(=O)O

0.61 eV higher:
atom  x (Å)  y (Å)  z (Å)
C1    -2.38  -3.11  -0.39
C2    -1.75  -1.97  -0.69
C3    -0.41  -1.69  -0.22
C4    0.26   -0.54  -0.40
S5    -0.44  0.88   -1.20
C6    -1.65  1.39   0.05
C7    1.67   -0.47  0.11
O8    2.20   -1.43  0.63
C9    2.44   0.83   -0.07
C10   1.86   1.95   0.75
O11   1.12   1.81   1.69
O12   2.30   3.14   0.33
H13   -1.92  -3.86  0.24
H14   -3.38  -3.32  -0.76
H15   -2.22  -1.23  -1.33
H16   0.10   -2.47  0.33
H17   -2.10  2.30   -0.32
H18   -1.14  1.58   0.99
H19   -2.41  0.63   0.18
H20   2.46   1.13   -1.12
H21   3.46   0.66   0.26
H22   1.84   3.93   1.05

Relaxed:
atom  x (Å)  y (Å)  z (Å)
C1    -2.38  -3.11  -0.39
C2    -1.75  -1.97  -0.69
C3    -0.41  -1.69  -0.22
C4    0.26   -0.54  -0.40
S5    -0.44  0.88   -1.20
C6    -1.65  1.39   0.05
C7    1.67   -0.47  0.11
O8    2.20   -1.43  0.63
C9    2.44   0.83   -0.07
C10   1.86   1.95   0.75
O11   1.12   1.81   1.69
O12   2.30   3.14   0.33
H13   -1.92  -3.86  0.24
H14   -3.38  -3.32  -0.76
H15   -2.22  -1.23  -1.33
H16   0.10   -2.47  0.33
H17   -2.10  2.30   -0.32
H18   -1.14  1.58   0.99
H19   -2.41  0.63   0.18
H20   2.46   1.13   -1.12
H21   3.46   0.66   0.26
H22   1.92   3.80   0.93

C=CCC(=O)OC

Relaxed:
atom  x (Å)  y (Å)  z (Å)
C1    -1.55  -2.37  0.89
C2    -0.44  -1.64  0.93
C3    -0.43  -0.15  0.85
C4    0.53   0.37   -0.19
O5    1.46   -0.24  -0.65
O6    0.24   1.64   -0.52
C7    1.15   2.22   -1.46
H8    -2.52  -1.91  0.78
H9    -1.52  -3.45  0.97
H10   0.52   -2.12  1.03
H11   -0.11  0.29   1.80
H12   -1.42  0.25   0.64
H13   2.16   2.25   -1.06
H14   0.78   3.23   -1.64
H15   1.15   1.65   -2.39

1.50 eV higher:
atom  x (Å)  y (Å)  z (Å)
C1    -1.56  -2.36  0.82
C2    -0.45  -1.68  0.89
C3    -0.39  -0.10  0.82
C4    0.58   0.33   -0.23
O5    1.43   -0.24  -0.63
O6    0.18   1.64   -0.49
C7    1.12   2.17   -1.46
H8    -2.51  -1.96  0.77
H9    -1.53  -3.50  0.99
H10   0.62   -2.12  1.05
H11   -0.13  0.34   1.75
H12   -1.39  0.22   0.63
H13   2.22   2.28   -1.00
H14   0.70   3.22   -1.65
H15   1.22   1.65   -2.42

O=[N+]([O-])[C@@H]1C[C@@H]1/C=C\Cc1ccccc1

Relaxed:
atom  x (Å)  y (Å)  z (Å)
O1    1.93   -2.03  1.39
N2    2.22   -1.51  0.33
O3    3.28   -0.96  0.09
C4    1.19   -1.53  -0.71
C5    1.61   -1.35  -2.14
C6    0.88   -0.24  -1.45
C7    1.55   1.03   -1.13
C8    0.92   2.11   -0.65
C9    -0.55  2.21   -0.34
C10   -1.13  1.07   0.47
C11   -2.38  0.55   0.16
C12   -2.92  -0.50  0.90
C13   -2.21  -1.04  1.96
C14   -0.96  -0.53  2.28
C15   -0.42  0.52   1.55
H16   0.38   -2.18  -0.43
H17   2.67   -1.20  -2.29
H18   1.10   -1.95  -2.87
H19   -0.18  -0.17  -1.67
H20   2.62   1.08   -1.29
H21   1.51   3.00   -0.48
H22   -0.72  3.15   0.21
H23   -1.12  2.31   -1.26
H24   -2.93  0.96   -0.68
H25   -3.89  -0.90  0.63
H26   -2.62  -1.86  2.53
H27   -0.39  -0.95  3.10
H28   0.56   0.90   1.79

5.26 eV higher:
atom  x (Å)  y (Å)  z (Å)
O1    1.92   -1.99  1.33
N2    2.22   -1.46  0.34
O3    3.15   -0.84  0.08
C4    1.13   -1.46  -0.79
C5    1.68   -1.38  -2.06
C6    0.92   -0.23  -1.55
C7    1.43   1.03   -1.11
C8    1.01   2.04   -0.67
C9    -0.45  2.14   -0.44
C10   -1.12  1.12   0.38
C11   -2.30  0.54   0.12
C12   -2.87  -0.57  0.92
C13   -2.30  -1.04  1.91
C14   -1.02  -0.66  2.26
C15   -0.42  0.47   1.57
H16   0.35   -2.15  -0.42
H17   2.78   -1.26  -2.24
H18   1.16   -1.93  -2.88
H19   -0.23  -0.17  -1.61
H20   2.59   1.18   -1.28
H21   1.42   3.05   -0.58
H22   -0.83  3.05   0.13
H23   -1.29  2.24   -1.37
H24   -2.82  0.99   -0.77
H25   -3.87  -0.90  0.73
H26   -2.53  -1.74  2.63
H27   -0.47  -0.99  3.07
H28   0.51   0.90   1.77

C#CCc1cccc(N(C)C)c1

Relaxed:
atom  x (Å)  y (Å)  z (Å)
C1    2.27   0.71   3.64
C2    2.00   1.30   2.62
C3    1.67   2.01   1.38
C4    0.44   1.44   0.71
C5    -0.81  2.00   0.94
C6    -1.92  1.44   0.33
C7    -1.81  0.33   -0.50
C8    -0.55  -0.23  -0.76
N9    -0.40  -1.31  -1.63
C10   0.83   -2.07  -1.56
C11   -1.59  -2.07  -1.95
C12   0.57   0.34   -0.13
H13   2.50   0.19   4.53
H14   2.52   1.95   0.70
H15   1.51   3.07   1.61
H16   -0.91  2.86   1.59
H17   -2.91  1.85   0.51
H18   -2.70  -0.08  -0.95
H19   0.77   -2.89  -2.27
H20   1.68   -1.45  -1.83
H21   1.01   -2.49  -0.56
H22   -1.32  -2.88  -2.63
H23   -2.07  -2.51  -1.06
H24   -2.33  -1.45  -2.45
H25   1.55   -0.08  -0.27

11.14 eV higher:
atom  x (Å)  y (Å)  z (Å)
C1    2.18   0.84   3.70
C2    1.97   1.18   2.65
C3    1.72   1.95   1.22
C4    0.71   1.54   0.87
C5    -0.72  1.95   1.01
C6    -1.98  1.38   0.26
C7    -1.73  0.35   -0.56
C8    -0.57  -0.19  -0.81
N9    -0.40  -1.34  -1.60
C10   0.82   -2.05  -1.51
C11   -1.54  -2.00  -1.99
C12   0.65   0.46   -0.14
H13   2.67   0.16   4.39
H14   2.52   2.03   0.77
H15   1.45   3.12   1.54
H16   -1.03  2.82   1.50
H17   -2.68  1.84   0.58
H18   -2.70  -0.02  -0.98
H19   0.68   -2.85  -2.27
H20   1.63   -1.71  -1.87
H21   1.03   -2.52  -0.63
H22   -1.51  -3.00  -2.54
H23   -2.04  -2.58  -1.10
H24   -2.09  -1.42  -2.50
H25   1.66   -0.15  -0.34

O=C(/C=C/CCl)COC(F)(F)F

Relaxed:
atom  x (Å)  y (Å)  z (Å)
O1    1.63   -1.67  -0.37
C2    1.10   -0.58  -0.26
C3    -0.29  -0.30  -0.69
C4    -1.05  -1.29  -1.16
C5    -2.45  -1.19  -1.63
Cl6   -3.13  0.45   -1.57
C7    1.93   0.57   0.28
O8    1.17   1.67   0.78
C9    0.81   1.56   2.07
F10   0.17   0.41   2.32
F11   1.87   1.59   2.89
F12   0.02   2.57   2.37
H13   -0.67  0.71   -0.61
H14   -0.62  -2.29  -1.20
H15   -3.10  -1.83  -1.03
H16   -2.52  -1.53  -2.67
H17   2.51   0.98   -0.55
H18   2.62   0.19   1.03

3.89 eV higher:
atom  x (Å)  y (Å)  z (Å)
O1    1.64   -1.62  -0.20
C2    1.06   -0.41  -0.28
C3    -0.28  -0.33  -0.57
C4    -1.03  -1.33  -1.20
C5    -2.49  -1.23  -1.69
Cl6   -3.18  0.46   -1.58
C7    1.91   0.57   0.28
O8    1.30   1.64   0.84
C9    0.71   1.55   1.99
F10   0.25   0.46   2.25
F11   1.83   1.63   2.82
F12   0.05   2.65   2.44
H13   -0.64  0.75   -0.57
H14   -0.59  -2.29  -1.21
H15   -3.08  -1.80  -0.94
H16   -2.61  -1.44  -2.57
H17   2.59   1.06   -0.54
H18   2.59   0.18   1.18

S=CS

Relaxed:
atom  x (Å)  y (Å)  z (Å)
S1    1.07   -1.11  -0.78
C2    -0.28  -0.40  -0.24
S3    -0.42  1.04   0.70
H4    -1.26  -0.82  -0.44
H5    0.89   1.29   0.76

0.54 eV higher:
atom  x (Å)  y (Å)  z (Å)
S1    1.14   -1.05  -0.69
C2    -0.27  -0.32  -0.20
S3    -0.45  0.97   0.80
H4    -1.11  -0.70  -0.46
H5    0.91   1.30   0.80